Calculated oxidation of the C(=O)-H group with hydrogen peroxide with OO by substituent (isolated molecules, 298.15 K, machine-learned potential, ±0.5 kcal/mol):

substituent,molecule,product,reaction enthalpy (kcal/mol)
hydroxy,O=CN(CO)CF,O=C(O)N(CO)CF + O,-82.6
H,CN(C=O)CF,CN(CF)C(=O)O + O,-82.0
vinyl,C=CCN(C=O)CF,C=CCN(CF)C(=O)O + O,-81.9
trimethylsilyl,C[Si](C)(C)CN(C=O)CF,C[Si](C)(C)CN(CF)C(=O)O + O,-81.7
4-methylphenyl,Cc1ccc(CN(C=O)CF)cc1,Cc1ccc(CN(CF)C(=O)O)cc1 + O,-80.6